# Calculated electron affinities of radicals (isolated molecules, 298.15 K, ±3 kJ/mol)

radical                                         anion                                            electron affinity (kJ/mol)
CS(=O)(=O)c1cccc2c1OC[N]2                       CS(=O)(=O)c1cccc2c1OC[N-]2                       205
[CH2]S(=O)(=O)c1cccc2c1OCN2                     [CH2-]S(=O)(=O)c1cccc2c1OCN2                     225
[CH2]S(=O)(=O)c1cccc2c1CC(C#Cc1cc[nH]n1)CC2     [CH2-]S(=O)(=O)c1cccc2c1CC(C#Cc1cc[nH]n1)CC2     229
[CH2]S(=O)(=O)c1ccc(C=NO)cn1                    [CH2-]S(=O)(=O)c1ccc(C=NO)cn1                    245
CS(=O)(=O)c1ccc(C=N[O])cn1                      CS(=O)(=O)c1ccc(C=N[O-])cn1                      250
[CH2]S(=O)(=O)c1ccc(C=Cc2cn[nH]c2)nn1           [CH2-]S(=O)(=O)c1ccc(C=Cc2cn[nH]c2)nn1           252
[CH2]S(=O)(=O)c1cccc(Oc2nncnc2S(N)(=O)=O)c1     [CH2-]S(=O)(=O)c1cccc(Oc2nncnc2S(N)(=O)=O)c1     252
[CH2]S(=O)(=O)c1ccc(NCc2ccnnc2Cl)nc1C(F)(F)F    [CH2-]S(=O)(=O)c1ccc(NCc2ccnnc2Cl)nc1C(F)(F)F    261
[CH2]S(=O)(=O)c1cccc(S(C)(=O)=O)c1Cl            [CH2-]S(=O)(=O)c1cccc(S(C)(=O)=O)c1Cl            279
CS(=O)(=O)c1ccc(SC[CH]S(=O)(=O)c2ccc[nH]2)cc1   CS(=O)(=O)c1ccc(SC[CH-]S(=O)(=O)c2ccc[nH]2)cc1   281
[CH2]S(=O)(=O)c1ccc(SCCS(=O)(=O)c2ccc[nH]2)cc1  [CH2-]S(=O)(=O)c1ccc(SCCS(=O)(=O)c2ccc[nH]2)cc1  305
CS(=O)(=O)c1cccc2c1CC(C#CC1=N[N]C=C1)CC2        CS(=O)(=O)c1cccc2c1CC(C#Cc1cc[n-]n1)CC2          325
CS(=O)(=O)c1ccc(C=CC2=C[N]N=C2)nn1              CS(=O)(=O)c1ccc(C=Cc2cn[n-]c2)nn1                339
CS(=O)(=O)c1ccc([N]Cc2ccnnc2Cl)nc1C(F)(F)F      CS(=O)(=O)c1ccc([N-]Cc2ccnnc2Cl)nc1C(F)(F)F      358
CS(=O)(=O)c1ccc(SCCS(=O)(=O)C2=CC=C[N]2)cc1     CS(=O)(=O)c1ccc(SCCS(=O)(=O)c2ccc[n-]2)cc1       360
CS(=O)(=O)c1cccc(Oc2nncnc2S([NH])(=O)=O)c1      CS(=O)(=O)c1cccc(Oc2nncnc2S([NH-])(=O)=O)c1      409